Reaction enthalpies from bond strengths (calculated, isolated molecules, 298.15 K, bond dissociation enthalpies in kJ/mol, ±2 kJ/mol):

COC(C)C[N+](=O)[O-] + OO -> CO + COC(O)C[N+](=O)[O-]: ΔH -226 kJ/mol
  broken: C-C in COC(C)C[N+](=O)[O-] 357, O-O in OO 210
  formed: C-O in CO 384, C-O in COC(O)C[N+](=O)[O-] 409

CCCCCCC=O + C -> CC(C)CCCCC=O + [H][H]: ΔH 46 kJ/mol
  broken: C-H in CCCCCCC=O 410, C-H in C 438
  formed: C-C in CC(C)CCCCC=O 367, H-H in [H][H] 435

CC(C)(C)CC(C)(C)N + OO -> CC(C)(N)O + CC(C)(C)CO: ΔH -263 kJ/mol
  broken: C-C in CC(C)(C)CC(C)(C)N 320, O-O in OO 210
  formed: C-O in CC(C)(N)O 396, C-O in CC(C)(C)CO 397

C=CC(=O)OC + C -> C=CC + COC=O: ΔH 38 kJ/mol
  broken: C-C in C=CC(=O)OC 439, C-H in C 438
  formed: C-C in C=CC 423, C-H in COC=O 416